Calculated positions (Å), relaxed molecules. Atoms in the order of the SMILES, hydrogens last

C=COCC(=C)N(C)C

Angles: C1–C2–O3 128°, C2–O3–C4 115°, O3–C4–C5 109°, C4–C5–C6 119°, C4–C5–N7 116°, C6–C5–N7 125°, C5–N7–C8 118°, C5–N7–C9 116°, C8–N7–C9 113°

atom  x (Å)   y (Å)   z (Å)
C1    0.347   3.549   -0.097
C2    -0.321  2.731   0.721
O3    -0.220  1.386   0.815
C4    0.718   0.779   -0.071
C5    0.687   -0.707  0.125
C6    1.645   -1.286  0.870
N7    -0.308  -1.399  -0.562
C8    -1.630  -0.796  -0.629
C9    -0.353  -2.825  -0.333
H10   0.142   4.605   -0.040
H11   1.082   3.211   -0.808
H12   -1.050  3.102   1.427
H13   0.468   1.042   -1.103
H14   1.717   1.157   0.149
H15   2.429   -0.672  1.286
H16   1.679   -2.343  1.070
H17   -1.566  0.246   -0.924
H18   -2.157  -0.845  0.331
H19   -2.214  -1.329  -1.377
H20   0.605   -3.273  -0.588
H21   -0.585  -3.073  0.711
H22   -1.119  -3.258  -0.971

COC(=O)CSSCCc1ccccc1

Angles: C1–O2–C3 115°, O2–C3–O4 124°, O2–C3–C5 110°, O4–C3–C5 127°, C3–C5–S6 115°, C5–S6–S7 103°, S6–S7–C8 105°, S7–C8–C9 115°, C8–C9–C10 113°, C9–C10–C11 121°, C9–C10–C15 120°, C11–C10–C15 119°, C10–C11–C12 121°, C11–C12–C13 120°, C12–C13–C14 120°, C13–C14–C15 120°, C10–C15–C14 121°

atom  x (Å)   y (Å)   z (Å)
C1    -1.889  4.324   2.459
O2    -0.832  4.285   1.492
C3    -0.777  3.155   0.773
O4    -1.534  2.232   0.918
C5    0.351   3.245   -0.230
S6    0.704   1.718   -1.115
S7    1.636   0.572   0.278
C8    0.299   -0.354  1.098
C9    -0.627  -1.110  0.153
C10   0.080   -2.151  -0.669
C11   0.391   -1.923  -2.008
C12   1.079   -2.875  -2.752
C13   1.466   -4.074  -2.164
C14   1.156   -4.316  -0.829
C15   0.469   -3.360  -0.091
H16   -1.775  3.514   3.173
H17   -2.853  4.232   1.965
H18   -1.799  5.286   2.949
H19   0.075   3.983   -0.985
H20   1.248   3.607   0.268
H21   -0.273  0.325   1.725
H22   0.853   -1.047  1.736
H23   -1.129  -0.389  -0.493
H24   -1.399  -1.582  0.765
H25   0.092   -0.990  -2.469
H26   1.315   -2.680  -3.789
H27   2.000   -4.816  -2.740
H28   1.447   -5.249  -0.366
H29   0.225   -3.557  0.947

C=C(C)c1cccnc1C(=C)C

Angles: C1–C2–C3 122°, C1–C2–C4 121°, C3–C2–C4 117°, C2–C4–C5 119°, C2–C4–C9 124°, C5–C4–C9 117°, C4–C5–C6 120°, C5–C6–C7 118°, C6–C7–N8 123°, C7–N8–C9 119°, C4–C9–N8 122°, C4–C9–C10 123°, N8–C9–C10 114°, C9–C10–C11 121°, C9–C10–C12 116°, C11–C10–C12 123°

atom  x (Å)   y (Å)   z (Å)
C1    2.384   1.375   0.532
C2    1.617   0.322   0.240
C3    1.969   -1.072  0.678
C4    0.430   0.472   -0.642
C5    0.607   0.992   -1.924
C6    -0.466  1.072   -2.797
C7    -1.695  0.595   -2.365
N8    -1.897  0.101   -1.144
C9    -0.869  0.063   -0.284
C10   -1.225  -0.416  1.077
C11   -0.865  0.276   2.162
C12   -2.047  -1.667  1.148
H13   3.281   1.262   1.126
H14   2.125   2.369   0.195
H15   2.162   -1.700  -0.193
H16   2.856   -1.067  1.309
H17   1.150   -1.527  1.233
H18   1.595   1.308   -2.229
H19   -0.350  1.469   -3.795
H20   -2.556  0.606   -3.020
H21   -0.287  1.186   2.087
H22   -1.154  -0.056  3.150
H23   -1.497  -2.510  0.723
H24   -2.308  -1.903  2.177
H25   -2.956  -1.550  0.560